**Calculated bond strengths (gas phase, 298.15 K, from a machine-learned potential, ±0.018 eV)**

CC(=O)OC1CCCO1:

bond: radicals formed, bond dissociation enthalpy (eV)
C-H: CC(=O)OC1[CH]CCO1 + hydrogen atom ([H]), 4.298
C-H: CC(=O)O[C]1CCCO1 + hydrogen atom ([H]), 4.274
C-H: [CH2]C(=O)OC1CCCO1 + hydrogen atom ([H]), 4.271
C-H: CC(=O)OC1C[CH]CO1 + hydrogen atom ([H]), 4.269
C-O: acetyl radical (C[C]=O) + [O]C1CCCO1, 4.229
C-H: CC(=O)OC1CC[CH]O1 + hydrogen atom ([H]), 4.136
C-C: methyl radical ([CH3]) + O=[C]OC1CCCO1, 4.012
C-O: CC([O])=O + [CH]1CCCO1, 3.911

CCCC(Cl)Cl:

C-H: [CH2]CCC(Cl)Cl + hydrogen atom ([H]), 4.392
C-H: CC[CH]C(Cl)Cl + hydrogen atom ([H]), 4.301
C-H: C[CH]CC(Cl)Cl + hydrogen atom ([H]), 4.293
C-H: CCC[C](Cl)Cl + hydrogen atom ([H]), 4.105
C-C: ethyl radical ([CH2]C) + [CH2]C(Cl)Cl, 3.907
C-C: methyl radical ([CH3]) + [CH2]CC(Cl)Cl, 3.897
C-C: [CH2]CC + Cl[CH]Cl, 3.815
C-Cl: CCC[CH]Cl + chlorine atom ([Cl]), 3.465

CC(C)(S)CF:

C-F: [CH2]C(C)(C)S + fluorine atom ([F]), 4.881
C-H: [CH2]C(C)(S)CF + hydrogen atom ([H]), 4.398
C-H: CC(C)(S)[CH]F + hydrogen atom ([H]), 4.341
S-H: CC(C)([S])CF + hydrogen atom ([H]), 3.819
C-C: C[C](C)S + [CH2]F, 3.737
C-C: methyl radical ([CH3]) + C[C](S)CF, 3.662
C-S: C[C](C)CF + sulfanyl radical ([SH]), 3.195